## Reaction enthalpies from bond strengths, computed (gas phase, 298.15 K, bond dissociation enthalpies in kJ/mol, machine-learned potential, ±1.9 kJ/mol)

COC1NCCN1 + C -> CC1NCCN1 + CO
Broken: C-O in COC1NCCN1 368, C-H in C 438
Formed: C-C in CC1NCCN1 355, O-H in CO 438
ΔH = 806 - 793 = 13 kJ/mol